Calculated enthalpies of isomers of C16H21F (isolated molecules, 298.15 K, ±1.1 kJ/mol)

isomer: enthalpy above the lowest of these (kJ/mol)
- C=C[C@@H](C[C@@H](C=C)C(C)C)c1ccc(F)cc1: 0.0
- C=C[C@H](C[C@@H](C=C)C(C)C)c1ccc(F)cc1: 2.9